# Bond dissociation enthalpies, computed (isolated molecules, 298.15 K, ±0.5 kcal/mol)

## CC(=O)c1ncccc1C(F)(F)F

bond,radicals formed,bond dissociation enthalpy (kcal/mol)
C-C,methyl radical ([CH3]) + O=[C]c1ncccc1C(F)(F)F,86.6
C-C,acetyl radical (C[C]=O) + FC(F)(F)c1[c]nccc1,88.5
C-H,[CH2]C(=O)c1ncccc1C(F)(F)F + hydrogen atom ([H]),95.6
C-C,CC(=O)c1[c]cccn1 + F[C](F)F,105.3
C-H,CC(=O)c1n[c]ccc1C(F)(F)F + hydrogen atom ([H]),108.2
C-H,CC(=O)c1ncc[c]c1C(F)(F)F + hydrogen atom ([H]),113.4
C-H,CC(=O)c1nc[c]cc1C(F)(F)F + hydrogen atom ([H]),114.1
C-F,CC(=O)c1ncccc1[C](F)F + fluorine atom ([F]),118.0

## CC(=O)c1ncccc1F

bond,radicals formed,bond dissociation enthalpy (kcal/mol)
C-C,methyl radical ([CH3]) + O=[C]c1ncccc1F,86.9
C-C,acetyl radical (C[C]=O) + Fc1[c]nccc1,90.3
C-H,[CH2]C(=O)c1ncccc1F + hydrogen atom ([H]),95.8
C-H,CC(=O)c1n[c]ccc1F + hydrogen atom ([H]),108.4
C-H,CC(=O)c1nc[c]cc1F + hydrogen atom ([H]),113.4
C-H,CC(=O)c1ncc[c]c1F + hydrogen atom ([H]),114.9
C-F,CC(=O)c1[c]cccn1 + fluorine atom ([F]),122.8

## CC(=O)c1ncccc1P(C)C

bond,radicals formed,bond dissociation enthalpy (kcal/mol)
C-P,C[P]c1cccnc1C(C)=O + methyl radical ([CH3]),72.8
C-P,CC(=O)c1[c]cccn1 + C[P]C,85.8
C-C,methyl radical ([CH3]) + CP(C)c1cccnc1[C]=O,88.2
C-C,acetyl radical (C[C]=O) + CP(C)c1[c]nccc1,91.0
C-H,[CH2]C(=O)c1ncccc1P(C)C + hydrogen atom ([H]),95.6
C-H,[CH2]P(C)c1cccnc1C(C)=O + hydrogen atom ([H]),96.6
C-H,CC(=O)c1n[c]ccc1P(C)C + hydrogen atom ([H]),107.6
C-H,CC(=O)c1ncc[c]c1P(C)C + hydrogen atom ([H]),110.1
C-H,CC(=O)c1nc[c]cc1P(C)C + hydrogen atom ([H]),112.9